Computed reaction thermochemistry (isolated molecules, 298.15 K, machine-learned potential, ±0.7 kcal/mol)

| reaction | ΔH (kcal/mol) |
| --- | --- |
| CCC(C)OC(=O)CC(C)C + O → CC(C)CC(=O)O + CCC(C)O | 4.7 |
| CCC(C)OC(=O)CC(C)C + C → CCC(C)C + CCC(C)OC=O | 10.5 |
| CCC(C)OC(=O)CCl + ClCl → CCC(C)(Cl)OC(=O)CCl + Cl | -28.3 |
| CCC(C)OC(=O)CCl + O → CCC(C)OC(=O)CO + Cl | 0.8 |
| COC(=O)CC(=O)OC(C)C + O → CC(C)OC(=O)CC(=O)O + CO | 4.3 |
| COC(=O)CC(=O)OC(C)C + ClCl → COC(=O)C(Cl)C(=O)OC(C)C + Cl | -22.2 |